Electron affinities of radicals, calculated (gas phase, 298.15 K, ±0.016 to 0.03 eV)

radical	anion	electron affinity (eV)
[CH2]C=O	[CH2-]C=O	1.827
C=C[C](NC(=O)c1ccccc1)C(=O)OC	C=C[C-](NC(=O)c1ccccc1)C(=O)OC	2.130
CC(C)(C)C1=NC(Br)=C[N]1	CC(C)(C)c1nc(Br)c[n-]1	2.845
C#Cc1ccc2ccc(C([NH])=O)nc2c1	C#Cc1ccc2ccc(C([NH-])=O)nc2c1	3.145
C=CC([N]C(=O)c1ccccc1)C(=O)OC	C=CC([N-]C(=O)c1ccccc1)C(=O)OC	3.236
CC(C)C(C)c1ccnc([N]C(=O)Nc2ncncn2)c1	CC(C)C(C)c1ccnc([N-]C(=O)Nc2ncncn2)c1	3.387
[C]#Cc1ccc2ccc(C(N)=O)nc2c1	[C-]#Cc1ccc2ccc(C(N)=O)nc2c1	3.580
CC(C)C(C)c1ccnc(NC(=O)[N]c2ncncn2)c1	CC(C)C(C)c1ccnc(NC(=O)[N-]c2ncncn2)c1	3.904